Torsional energies of C#C/C=C/CCl, computed (isolated molecules, the rest relaxed at each angle, atoms numbered as in the SMILES, hydrogens last, machine-learned potential, ±0.1 kcal/mol):

| C3-C4-C5-Cl6 angle (degrees) | torsional energy (kcal/mol) |
| --- | --- |
| 0 | 0.4 |
| 15 | 0.6 |
| 30 | 1.3 |
| 45 | 2.1 |
| 60 | 2.4 |
| 75 | 1.9 |
| 90 | 0.9 |
| 105 | 0.2 |
| 120 | 0.0 |
| 135 | 0.4 |
| 150 | 1.2 |
| 165 | 2.2 |
| 180 | 2.7 |
| 195 | 2.2 |
| 210 | 1.2 |
| 225 | 0.4 |
| 240 | 0.0 |
| 255 | 0.2 |
| 270 | 0.9 |
| 285 | 1.9 |
| 300 | 2.4 |
| 315 | 2.1 |
| 330 | 1.3 |
| 345 | 0.6 |